Molecules relaxed and distorted: calculated positions (Å); atoms in the order of the SMILES, hydrogens last

CP(C)[C@@H]1C(=O)NC(=O)[C@H]1C1CCC1:

Relaxed:
{"atoms": ["C", "P", "C", "C", "C", "O", "N", "C", "O", "C", "C", "C", "C", "C", "H", "H", "H", "H", "H", "H", "H", "H", "H", "H", "H", "H", "H", "H", "H", "H"],
 "positions": [[1.74, -2.57, -0.29], [0.18, -2.01, -1.09], [0.66, -2.15, -2.85], [0.32, -0.17, -0.82], [1.7, 0.37, -1.09], [2.28, 0.47, -2.14], [2.25, 0.72, 0.14], [1.37, 0.61, 1.21], [1.65, 0.84, 2.36], [0.03, 0.2, 0.64], [-0.97, 1.34, 0.79], [-2.43, 1.08, 0.37], [-2.87, 1.95, 1.56], [-1.48, 1.71, 2.19], [1.72, -2.36, 0.78], [1.81, -3.65, -0.42], [2.63, -2.11, -0.73], [1.6, -1.65, -3.07], [-0.13, -1.74, -3.48], [0.75, -3.21, -3.09], [-0.39, 0.3, -1.51], [3.19, 1.06, 0.24], [-0.34, -0.66, 1.22], [-0.59, 2.23, 0.27], [-2.74, 1.38, -0.63], [-2.69, 0.03, 0.52], [-3.75, 1.63, 2.12], [-3.0, 2.99, 1.26], [-1.0, 2.54, 2.71], [-1.49, 0.84, 2.84]]}

11.83 eV higher:
{"atoms": ["C", "P", "C", "C", "C", "O", "N", "C", "O", "C", "C", "C", "C", "C", "H", "H", "H", "H", "H", "H", "H", "H", "H", "H", "H", "H", "H", "H", "H", "H"],
 "positions": [[1.67, -2.6, -0.32], [0.27, -1.81, -1.22], [0.61, -2.11, -2.74], [0.25, -0.09, -0.92], [1.72, 0.48, -1.11], [2.17, 0.27, -2.05], [2.35, 0.79, 0.54], [1.26, 0.53, 1.15], [1.57, 0.83, 2.47], [0.09, 0.32, 0.64], [-0.98, 1.28, 0.62], [-2.42, 1.05, 0.36], [-2.86, 1.93, 1.35], [-1.54, 1.64, 2.1], [1.7, -2.41, 0.82], [1.75, -3.56, -0.31], [2.7, -1.86, -0.85], [1.46, -1.72, -2.98], [-0.24, -1.67, -3.49], [0.79, -3.25, -3.07], [-0.35, 0.41, -1.68], [3.42, 0.95, 0.42], [-0.26, -0.67, 1.26], [-0.5, 2.2, 0.18], [-2.68, 1.24, -0.62], [-2.73, -0.03, 0.6], [-3.74, 1.66, 2.04], [-2.95, 2.89, 1.12], [-0.96, 2.48, 2.85], [-1.36, 0.73, 2.77]]}

CS(=O)(=O)/C=C/C=C\c1ccc(N)cc1:

7.64 eV higher:
{"atoms": ["C", "S", "O", "O", "C", "C", "C", "C", "C", "C", "C", "C", "N", "C", "C", "H", "H", "H", "H", "H", "H", "H", "H", "H", "H", "H", "H", "H"],
 "positions": [[1.68, -2.41, 3.67], [2.21, -2.21, 2.07], [1.11, -2.82, 1.4], [3.46, -2.63, 1.99], [2.14, -0.43, 1.83], [1.27, 0.07, 1.0], [1.5, 1.52, 0.89], [0.54, 2.25, -0.11], [-0.49, 1.44, -0.85], [-0.21, 0.3, -1.53], [-1.26, -0.27, -2.53], [-2.44, 0.51, -2.75], [-3.3, -0.06, -3.64], [-2.76, 1.78, -2.12], [-1.69, 2.28, -1.16], [0.79, -1.98, 3.98], [2.57, -1.97, 4.34], [1.86, -3.59, 4.04], [2.94, -0.17, 2.32], [0.44, -0.64, 0.52], [1.98, 2.09, 1.31], [0.56, 3.26, -0.07], [0.77, -0.38, -1.48], [-1.02, -1.22, -2.85], [-3.32, -1.0, -3.75], [-4.26, 0.37, -3.45], [-3.5, 2.3, -2.43], [-1.79, 3.2, -0.7]]}

Relaxed:
{"atoms": ["C", "S", "O", "O", "C", "C", "C", "C", "C", "C", "C", "C", "N", "C", "C", "H", "H", "H", "H", "H", "H", "H", "H", "H", "H", "H", "H", "H"],
 "positions": [[1.76, -2.42, 3.8], [2.18, -2.24, 2.09], [1.1, -2.77, 1.32], [3.51, -2.75, 1.92], [2.24, -0.51, 1.85], [1.31, 0.1, 1.1], [1.32, 1.52, 0.83], [0.5, 2.15, -0.05], [-0.46, 1.55, -0.97], [-0.26, 0.32, -1.6], [-1.21, -0.21, -2.46], [-2.4, 0.48, -2.72], [-3.33, -0.03, -3.62], [-2.59, 1.73, -2.12], [-1.63, 2.25, -1.27], [0.77, -2.0, 3.96], [2.51, -1.92, 4.4], [1.77, -3.49, 4.0], [3.1, -0.01, 2.28], [0.51, -0.51, 0.7], [2.01, 2.12, 1.4], [0.55, 3.23, -0.07], [0.66, -0.22, -1.45], [-1.03, -1.16, -2.95], [-3.32, -1.03, -3.72], [-4.27, 0.32, -3.5], [-3.5, 2.29, -2.33], [-1.8, 3.22, -0.82]]}

CC(C)C/C(O)=C/P(C)C:

1.60 eV higher:
{"atoms": ["C", "C", "C", "C", "C", "O", "C", "P", "C", "C", "H", "H", "H", "H", "H", "H", "H", "H", "H", "H", "H", "H", "H", "H", "H", "H", "H"],
 "positions": [[0.01, 2.53, -0.11], [-0.7, 2.13, 1.06], [-0.55, 3.09, 2.28], [-0.34, 0.61, 1.55], [-0.63, -0.35, 0.43], [-2.02, -0.37, 0.16], [0.28, -1.12, -0.1], [-0.25, -2.3, -1.4], [0.97, -1.73, -2.78], [0.58, -3.9, -0.8], [1.08, 2.51, 0.13], [-0.25, 3.59, -0.43], [-0.26, 1.9, -0.98], [-1.77, 2.06, 0.81], [-0.76, 4.06, 1.97], [0.57, 3.03, 2.55], [-1.09, 2.71, 3.15], [-0.87, 0.32, 2.43], [0.77, 0.67, 1.69], [-2.09, -1.12, -0.5], [1.36, -0.92, 0.12], [0.73, -0.88, -3.21], [0.81, -2.62, -3.54], [1.99, -1.85, -2.37], [0.1, -4.18, 0.07], [1.72, -3.69, -0.57], [0.53, -4.56, -1.59]]}

Relaxed:
{"atoms": ["C", "C", "C", "C", "C", "O", "C", "P", "C", "C", "H", "H", "H", "H", "H", "H", "H", "H", "H", "H", "H", "H", "H", "H", "H", "H", "H"],
 "positions": [[0.03, 2.56, -0.14], [-0.74, 2.11, 1.1], [-0.49, 3.06, 2.26], [-0.35, 0.68, 1.5], [-0.65, -0.34, 0.45], [-1.97, -0.39, 0.17], [0.27, -1.11, -0.15], [-0.2, -2.3, -1.41], [0.95, -1.85, -2.77], [0.63, -3.82, -0.8], [1.1, 2.55, 0.06], [-0.26, 3.57, -0.42], [-0.16, 1.9, -0.99], [-1.81, 2.11, 0.87], [-0.79, 4.08, 2.0], [0.57, 3.08, 2.52], [-1.06, 2.76, 3.15], [-0.9, 0.41, 2.41], [0.72, 0.65, 1.74], [-2.1, -1.06, -0.51], [1.31, -0.99, 0.14], [0.66, -0.89, -3.19], [0.89, -2.6, -3.56], [1.98, -1.79, -2.42], [0.14, -4.16, 0.11], [1.69, -3.63, -0.58], [0.56, -4.6, -1.55]]}

NC(=O)c1ccc(-c2cccs2)s1:

0.47 eV higher:
{"atoms": ["N", "C", "O", "C", "C", "C", "C", "C", "C", "C", "C", "S", "S", "H", "H", "H", "H", "H", "H", "H"],
 "positions": [[0.74, 4.39, -0.33], [1.36, 3.16, -0.35], [2.61, 3.06, -0.55], [0.5, 1.99, -0.25], [-0.84, 1.88, -0.17], [-1.3, 0.5, -0.05], [-0.27, -0.39, -0.04], [-0.38, -1.79, 0.15], [0.7, -2.73, 0.15], [0.21, -4.04, 0.33], [-1.1, -4.15, 0.44], [-1.81, -2.58, 0.36], [1.29, 0.43, -0.11], [1.36, 5.19, -0.31], [-0.16, 4.46, 0.06], [-1.51, 2.74, -0.32], [-2.31, 0.23, -0.01], [1.75, -2.47, 0.06], [0.9, -4.91, 0.38], [-1.73, -5.01, 0.59]]}

Relaxed:
{"atoms": ["N", "C", "O", "C", "C", "C", "C", "C", "C", "C", "C", "S", "S", "H", "H", "H", "H", "H", "H", "H"],
 "positions": [[0.77, 4.37, -0.35], [1.39, 3.15, -0.38], [2.59, 3.03, -0.54], [0.51, 1.98, -0.24], [-0.86, 1.87, -0.21], [-1.3, 0.54, -0.07], [-0.26, -0.36, 0.0], [-0.33, -1.8, 0.15], [0.69, -2.71, 0.18], [0.24, -4.05, 0.34], [-1.12, -4.13, 0.44], [-1.86, -2.59, 0.34], [1.26, 0.44, -0.1], [1.38, 5.17, -0.31], [-0.15, 4.46, 0.04], [-1.53, 2.72, -0.3], [-2.34, 0.25, -0.03], [1.73, -2.43, 0.07], [0.9, -4.9, 0.38], [-1.72, -5.01, 0.57]]}